Computed conformers of CC(=O)N[C@H]1NC[C@H](B(O/C=N\O)OC(N)=O)CN1 (gas phase, atoms numbered as in the SMILES, hydrogens last, ±0.4 kJ/mol):

| conformer | shape | energy above the lowest (kJ/mol) |
| --- | --- | --- |
| 1 | C1-C2-N4-C5 174°; C2-N4-C5-N6 64°; C7-C8-B9-O10 11°; C8-B9-O10-C11 -156°; B9-O10-C11-N12 55°; N4 on C5 equatorial; B9 on C8 equatorial; hydrogen bond N6-H···O3 2.22 Å | 0.00 |
| 2 | C1-C2-N4-C5 -175°; C2-N4-C5-N6 174°; C7-C8-B9-O10 -166°; C8-B9-O10-C11 -158°; B9-O10-C11-N12 56°; N4 on C5 equatorial; B9 on C8 equatorial; hydrogen bond N19-H···O3 2.21 Å | 1.78 |
| 3 | C1-C2-N4-C5 -174°; C2-N4-C5-N6 176°; C7-C8-B9-O10 39°; C8-B9-O10-C11 169°; B9-O10-C11-N12 172°; N4 on C5 equatorial; B9 on C8 equatorial; hydrogen bond N19-H···O3 2.19 Å | 13.84 |